# Calculated conformers of O=C1N[C@H](Oc2ccccc2)[C@H]1c1cccs1 (isolated molecules, atoms numbered as in the SMILES, hydrogens last, from a machine-learned potential, ±0.1 kcal/mol)

conformer: shape, energy above the lowest (kcal/mol)
1: N3-C4-O5-C6 180°; C4-O5-C6-C7 8°; C4-C12-C13-C14 -122°, 0.00
2: N3-C4-O5-C6 178°; C4-O5-C6-C7 -174°; C4-C12-C13-C14 69°, 0.13
3: N3-C4-O5-C6 177°; C4-O5-C6-C7 8°; C4-C12-C13-C14 74°, 0.14
4: N3-C4-O5-C6 76°; C4-O5-C6-C7 -180°; C4-C12-C13-C14 109°, 0.30
5: N3-C4-O5-C6 78°; C4-O5-C6-C7 177°; C4-C12-C13-C14 111°, 0.30